## Computed conformers (isolated molecules, atoms numbered as in the SMILES, hydrogens last, from a machine-learned potential, ±0.1 kcal/mol)

### C=C[C@H](CCl)C[C@@H](C=C)[Si](C)(C)C

| conformer | shape | relative energy (kcal/mol) |
| --- | --- | --- |
| 1 | C1-C2-C3-C4 -120°; C2-C3-C4-Cl5 -68°; C2-C3-C6-C7 178°; C3-C6-C7-C8 56°; C6-C7-C8-C9 -132° | 0.00 |
| 2 | C1-C2-C3-C4 4°; C2-C3-C4-Cl5 -74°; C2-C3-C6-C7 -177°; C3-C6-C7-C8 57°; C6-C7-C8-C9 -132° | 0.88 |
| 3 | C1-C2-C3-C4 -125°; C2-C3-C4-Cl5 61°; C2-C3-C6-C7 -178°; C3-C6-C7-C8 53°; C6-C7-C8-C9 -132° | 1.54 |
| 4 | C1-C2-C3-C4 -118°; C2-C3-C4-Cl5 178°; C2-C3-C6-C7 53°; C3-C6-C7-C8 65°; C6-C7-C8-C9 -139° | 1.87 |
| 5 | C1-C2-C3-C4 -110°; C2-C3-C4-Cl5 173°; C2-C3-C6-C7 -65°; C3-C6-C7-C8 169°; C6-C7-C8-C9 -126° | 2.03 |

### O=C(/C=C/S)CC1CCC1

| conformer | shape | relative energy (kcal/mol) |
| --- | --- | --- |
| 1 | O1-C2-C3-C4 0°; C3-C4-S5-H13 0°; O1-C2-C6-C7 -4°; C2-C6-C7-C8 -175° | 0.00 |
| 2 | O1-C2-C3-C4 0°; C3-C4-S5-H13 -180°; O1-C2-C6-C7 3°; C2-C6-C7-C8 70° | 0.14 |
| 3 | O1-C2-C3-C4 179°; C3-C4-S5-H13 0°; O1-C2-C6-C7 2°; C2-C6-C7-C8 69° | 0.27 |
| 4 | O1-C2-C3-C4 179°; C3-C4-S5-H13 0°; O1-C2-C6-C7 96°; C2-C6-C7-C8 -169° | 0.66 |
| 5 | O1-C2-C3-C4 -1°; C3-C4-S5-H13 0°; O1-C2-C6-C7 3°; C2-C6-C7-C8 74° | 0.77 |

### CCCc1c[nH]cn1

| conformer | shape | relative energy (kcal/mol) |
| --- | --- | --- |
| 1 | C1-C2-C3-C4 -176°; C2-C3-C4-C5 -114° | 0.00 |
| 2 | C1-C2-C3-C4 62°; C2-C3-C4-C5 84° | 0.73 |

### O=C(N[C@H]1CCc2nnncc2O1)C1CCCCC1

| conformer | shape | relative energy (kcal/mol) |
| --- | --- | --- |
| 1 | O1-C2-N3-C4 -9°; C2-N3-C4-C5 148°; O1-C2-C14-C15 -174°; C2 on C14 equatorial | 0.00 |
| 2 | O1-C2-N3-C4 168°; C2-N3-C4-C5 168°; O1-C2-C14-C15 95°; C2 on C14 equatorial | 1.14 |
| 3 | O1-C2-N3-C4 14°; C2-N3-C4-C5 -57°; O1-C2-C14-C15 -99°; C2 on C14 equatorial | 2.48 |
| 4 | O1-C2-N3-C4 -13°; C2-N3-C4-C5 156°; O1-C2-C14-C15 118° | 5.07 |
| 5 | O1-C2-N3-C4 -6°; C2-N3-C4-C5 147°; O1-C2-C14-C15 -86° | 5.11 |

### C[C@H](/C=C(/NC1CCCCC1)c1nnn[nH]1)C[Si](C)(C)C

| conformer | shape | relative energy (kcal/mol) |
| --- | --- | --- |
| 1 | C1-C2-C3-C4 93°; C3-C4-N5-C6 -123°; C4-N5-C6-C7 -179°; C3-C4-C12-N13 43°; C1-C2-C17-Si18 -176°; N5 on C6 equatorial | 0.00 |
| 2 | C1-C2-C3-C4 99°; C3-C4-N5-C6 -20°; C4-N5-C6-C7 -67°; C3-C4-C12-N13 152°; C1-C2-C17-Si18 -63°; N5 on C6 equatorial | 1.69 |
| 3 | C1-C2-C3-C4 -80°; C3-C4-N5-C6 -2°; C4-N5-C6-C7 -161°; C3-C4-C12-N13 42°; C1-C2-C17-Si18 -62°; N5 on C6 equatorial | 5.32 |
| 4 | C1-C2-C3-C4 122°; C3-C4-N5-C6 -11°; C4-N5-C6-C7 170°; C3-C4-C12-N13 137°; C1-C2-C17-Si18 -162° | 5.96 |

### C=C[C@H](C)S(=O)(=O)[C@]1(O)CCCC[C@H]1N(N)C[N+](=O)[O-]

| conformer | shape | relative energy (kcal/mol) |
| --- | --- | --- |
| 1 | C1-C2-C3-C4 3°; C2-C3-S5-O6 58°; C3-S5-C8-O9 71°; S5-C8-O9-H28 66°; C13-C14-N15-N16 -145°; S5 on C8 equatorial; O9 on C8 axial; N15 on C14 equatorial; hydrogen bond O9-H···O19 1.82 Å; hydrogen bond N16-H···O6 2.04 Å | 0.00 |
| 2 | C1-C2-C3-C4 -114°; C2-C3-S5-O6 163°; C3-S5-C8-O9 -63°; S5-C8-O9-H28 -51°; C13-C14-N15-N16 -61°; S5 on C8 axial; O9 on C8 equatorial; N15 on C14 axial; hydrogen bond O9-H···O6 2.12 Å | 1.19 |
| 3 | C1-C2-C3-C4 5°; C2-C3-S5-O6 -53°; C3-S5-C8-O9 -59°; S5-C8-O9-H28 -54°; C13-C14-N15-N16 -76°; S5 on C8 equatorial; O9 on C8 axial; N15 on C14 equatorial; hydrogen bond N16-H···O20 2.28 Å | 3.63 |
| 4 | C1-C2-C3-C4 -128°; C2-C3-S5-O6 -63°; C3-S5-C8-O9 153°; S5-C8-O9-H28 -39°; C13-C14-N15-N16 31°; S5 on C8 equatorial; O9 on C8 axial; N15 on C14 equatorial; hydrogen bond O9-H···O6 2.03 Å | 3.77 |
| 5 | C1-C2-C3-C4 60°; C2-C3-S5-O6 64°; C3-S5-C8-O9 73°; S5-C8-O9-H28 -53°; C13-C14-N15-N16 -144°; S5 on C8 equatorial; O9 on C8 axial; N15 on C14 equatorial; hydrogen bond N16-H···O6 2.22 Å | 6.33 |